## Effects of one substituent, computed (isolated molecules, 298.15 K, from a machine-learned potential, ±3 kJ/mol)

### Bond dissociation enthalpy

| substituent | molecule | product | bond dissociation enthalpy (kJ/mol) |
| --- | --- | --- | --- |
| isopropyl | CC(C)CNC(=O)NCC(N)=O | CC(C)CNC([NH])=O + [CH2]C(N)=O | 372.3 |
| cyclopropyl | NC(=O)CNC(=O)NCC1CC1 | [CH2]C(N)=O + [NH]C(=O)NCC1CC1 | 373.2 |
| hydroxymethyl | NC(=O)CNC(=O)NCCO | [CH2]C(N)=O + [NH]C(=O)NCCO | 373.8 |
| amino | NCNC(=O)NCC(N)=O | [NH]C(=O)NCN + [CH2]C(N)=O | 375.3 |
| bromo | NC(=O)CNC(=O)NCBr | [CH2]C(N)=O + [NH]C(=O)NCBr | 378.1 |
| acetoxy | CC(=O)OCNC(=O)NCC(N)=O | CC(=O)OCNC([NH])=O + [CH2]C(N)=O | 379.2 |
| nitro | NC(=O)CNC(=O)NC[N+](=O)[O-] | [CH2]C(N)=O + [NH]C(=O)NC[N+](=O)[O-] | 383.1 |
| dimethylamino | CN(C)CNC(=O)NCC(N)=O | CN(C)CNC([NH])=O + [CH2]C(N)=O | 384.1 |

| substituent | molecule | product | bond dissociation enthalpy (kJ/mol) |
| --- | --- | --- | --- |
| isopropenyl | C=C(C)CC(=O)C(=O)CCN | [CH2]C(=C)C + NCCC(=O)[C]=O | 294.3 |
| 4-aminophenyl | NCCC(=O)C(=O)Cc1ccc(N)cc1 | NCCC(=O)[C]=O + [CH2]c1ccc(N)cc1 | 299.8 |
| fluoro | NCCC(=O)C(=O)CF | NCCC(=O)[C]=O + [CH2]F | 340.0 |
| tert-butyl | CC(C)(C)CC(=O)C(=O)CCN | [CH2]C(C)(C)C + NCCC(=O)[C]=O | 350.1 |
| H | CC(=O)C(=O)CCN | [CH3] + NCCC(=O)[C]=O | 353.9 |
| benzyl | NCCC(=O)C(=O)CCc1ccccc1 | NCCC(=O)[C]=O + [CH2]Cc1ccccc1 | 355.2 |
| dihydroxyboryl | NCCC(=O)C(=O)CB(O)O | NCCC(=O)[C]=O + [CH2]B(O)O | 364.0 |

### Imine formation with methylamine with CN

| substituent | molecule | product | reaction enthalpy (kJ/mol) |
| --- | --- | --- | --- |
| H | O=CCC(=O)O | CN=CCC(=O)O + O | -27.0 |
| difluoromethyl | O=C(O)CC(=O)C(F)F | CN=C(CC(=O)O)C(F)F + O | -25.3 |
| trimethylsilyl | C[Si](C)(C)C(=O)CC(=O)O | CN=C(CC(=O)O)[Si](C)(C)C + O | -18.0 |
| methyl | CC(=O)CC(=O)O | CN=C(C)CC(=O)O + O | -14.3 |
| propargyl | C#CCC(=O)CC(=O)O | C#CCC(CC(=O)O)=NC + O | -9.1 |
| 2-thienyl | O=C(O)CC(=O)c1cccs1 | CN=C(CC(=O)O)c1cccs1 + O | -3.8 |
| cyclopropyl | O=C(O)CC(=O)C1CC1 | CN=C(CC(=O)O)C1CC1 + O | -1.9 |
| isopropyl | CC(C)C(=O)CC(=O)O | CN=C(CC(=O)O)C(C)C + O | 1.4 |